Computed deprotonation enthalpies (isolated molecules, 298.15 K, machine-learned potential, ±0.02 eV)

O=CCC(=O)NCF:

ion formed	atom	deprotonation enthalpy (eV)
O=C[CH-]C(=O)NCF	C	14.346
O=CCC(=O)[N-]CF	N	14.944

O=CCC(=O)NCO:

ion formed	atom	deprotonation enthalpy (eV)
O=C[CH-]C(=O)NCO	C	14.403
O=CCC(=O)[N-]CO	N	14.960
O=CCC(=O)NC[O-]	O	15.416

O=CCNC(=O)CBr:

ion formed	atom	deprotonation enthalpy (eV)
O=CC[N-]C(=O)CBr	N	14.938
O=C[CH-]NC(=O)CBr	C	15.036
O=CCNC(=O)[CH-]Br	C	15.557

O=CCNC(=O)CCl:

ion formed	atom	deprotonation enthalpy (eV)
O=CC[N-]C(=O)CCl	N	15.015
O=C[CH-]NC(=O)CCl	C	15.054
O=CCNC(=O)[CH-]Cl	C	15.608

O=CCNC(=O)CO:

ion formed	atom	deprotonation enthalpy (eV)
O=CC[N-]C(=O)CO	N	14.870
O=C[CH-]NC(=O)CO	C	14.957
O=CCNC(=O)C[O-]	O	15.402
O=CCNC(=O)[CH-]O	C	15.952

O=NOCC(=O)NCF:

ion formed	atom	deprotonation enthalpy (eV)
O=NOCC(=O)[N-]CF	N	14.935
O=NO[CH-]C(=O)NCF	C	15.496

[N-]=[N+]=NCC(=O)NCS:

ion formed	atom	deprotonation enthalpy (eV)
[N-]=[N+]=NCC(=O)NC[S-]	S	14.744
[N-]=[N+]=NCC(=O)[N-]CS	N	14.875
[N-]=[N+]=N[CH-]C(=O)NCS	C	15.380

C=C(C)CC(=O)NO:

ion formed	atom	deprotonation enthalpy (eV)
C=C(C)CC(=O)[N-]O	N	14.804
C=C(C)[CH-]C(=O)NO	C	15.266
C=C(C)CC(=O)N[O-]	O	15.300